Electron affinities of radicals, calculated (gas phase, 298.15 K, ±0.02 eV)

| radical | anion | electron affinity (eV) |
| --- | --- | --- |
| N#C[C]1CC(Cl)OC1=O | N#C[C-]1CC(Cl)OC1=O | 3.216 |
| COC1=Nc2ccc(OC)cc2[N]1 | COc1ccc2nc(OC)[n-]c2c1 | 2.663 |
| COC(=O)c1cc2cccc([S])c2[nH]1 | COC(=O)c1cc2cccc([S-])c2[nH]1 | 2.598 |
| COC(=O)C1=Cc2cccc(S)c2[N]1 | COC(=O)c1cc2cccc(S)c2[n-]1 | 3.030 |
| C=CC[CH]S(C)=O | C=CC[CH-]S(C)=O | 1.657 |
| [CH2]S(=O)CCC=C | C=CCCS([CH2-])=O | 1.821 |
| COCC=CC[NH] | COCC=CC[NH-] | 1.062 |
| [CH2]S(=O)(=O)c1cc(P(C)C)ncc1CC | [CH2-]S(=O)(=O)c1cc(P(C)C)ncc1CC | 2.765 |
| N#C[C](N)CCC(=O)O | N#C[C-](N)CCC(=O)O | 1.161 |
| N#CC(N)C[CH]C(=O)O | N#CC(N)C[CH-]C(=O)O | 2.370 |
| N#CC(N)CCC([O])=O | N#CC(N)CCC(=O)[O-] | 3.940 |
| [CH2]C(=O)OCC=CCCN | [CH2-]C(=O)OCC=CCCN | 1.973 |
| CC(=O)OCC=CCC[NH] | CC(=O)OCC=CCC[NH-] | 0.998 |